Calculated conformers (isolated molecules, atoms numbered as in the SMILES, hydrogens last, ±0.004 eV)

c1ccc(CSCc2cccs2)cc1

conformer: shape, relative energy (eV)
1: C3-C4-C5-S6 123°; C4-C5-S6-C7 -58°; C5-S6-C7-C8 -59°; S6-C7-C8-C9 130°, 0.000
2: C3-C4-C5-S6 -113°; C4-C5-S6-C7 56°; C5-S6-C7-C8 64°; S6-C7-C8-C9 32°, 0.026
3: C3-C4-C5-S6 69°; C4-C5-S6-C7 59°; C5-S6-C7-C8 63°; S6-C7-C8-C9 32°, 0.026
4: C3-C4-C5-S6 58°; C4-C5-S6-C7 52°; C5-S6-C7-C8 -84°; S6-C7-C8-C9 130°, 0.078
5: C3-C4-C5-S6 88°; C4-C5-S6-C7 172°; C5-S6-C7-C8 -59°; S6-C7-C8-C9 129°, 0.082

CC(=O)O[C@@H](C#N)Cc1ccc(N)cc1

1: C1-C2-O4-C5 -180°; C2-O4-C5-C6 153°; O4-C5-C8-C9 175°; C5-C8-C9-C10 94°; C11-C12-N13-H24 -156°, 0.000
2: C1-C2-O4-C5 179°; C2-O4-C5-C6 85°; O4-C5-C8-C9 65°; C5-C8-C9-C10 86°; C11-C12-N13-H24 156°, 0.016
3: C1-C2-O4-C5 178°; C2-O4-C5-C6 93°; O4-C5-C8-C9 63°; C5-C8-C9-C10 82°; C11-C12-N13-H24 -157°, 0.018
4: C1-C2-O4-C5 177°; C2-O4-C5-C6 161°; O4-C5-C8-C9 -48°; C5-C8-C9-C10 96°; C11-C12-N13-H24 156°, 0.024
5: C1-C2-O4-C5 178°; C2-O4-C5-C6 160°; O4-C5-C8-C9 -50°; C5-C8-C9-C10 96°; C11-C12-N13-H24 157°, 0.024

COC/C=C\[C@@H](O)c1ccc(C(F)(F)F)cc1

1: C1-O2-C3-C4 179°; O2-C3-C4-C5 -60°; C4-C5-C6-O7 85°; C5-C6-O7-H26 -60°; C5-C6-C8-C9 57°; hydrogen bond O7-H···O2 2.03 Å, 0.000
2: C1-O2-C3-C4 -73°; O2-C3-C4-C5 -35°; C4-C5-C6-O7 -33°; C5-C6-O7-H26 66°; C5-C6-C8-C9 33°; hydrogen bond O7-H···O2 1.82 Å, 0.025
3: C1-O2-C3-C4 -70°; O2-C3-C4-C5 -39°; C4-C5-C6-O7 -29°; C5-C6-O7-H26 65°; C5-C6-C8-C9 42°; hydrogen bond O7-H···O2 1.81 Å, 0.026
4: C1-O2-C3-C4 -179°; O2-C3-C4-C5 -59°; C4-C5-C6-O7 -10°; C5-C6-O7-H26 56°; C5-C6-C8-C9 -54°; hydrogen bond O7-H···O2 1.87 Å, 0.035
5: C1-O2-C3-C4 179°; O2-C3-C4-C5 63°; C4-C5-C6-O7 -2°; C5-C6-O7-H26 -44°; C5-C6-C8-C9 79°; hydrogen bond O7-H···O2 1.83 Å, 0.042

COCOC(=O)OCOC(F)(F)F

1: C1-O2-C3-O4 69°; O2-C3-O4-C5 84°; C3-O4-C5-O6 7°; O4-C5-O7-C8 -175°; C5-O7-C8-O9 82°, 0.000
2: C1-O2-C3-O4 -70°; O2-C3-O4-C5 -179°; C3-O4-C5-O6 1°; O4-C5-O7-C8 176°; C5-O7-C8-O9 -81°, 0.029
3: C1-O2-C3-O4 70°; O2-C3-O4-C5 178°; C3-O4-C5-O6 0°; O4-C5-O7-C8 175°; C5-O7-C8-O9 -81°, 0.036
4: C1-O2-C3-O4 69°; O2-C3-O4-C5 83°; C3-O4-C5-O6 6°; O4-C5-O7-C8 176°; C5-O7-C8-O9 -83°, 0.063
5: C1-O2-C3-O4 69°; O2-C3-O4-C5 82°; C3-O4-C5-O6 8°; O4-C5-O7-C8 -180°; C5-O7-C8-O9 -179°, 0.064

CN(C)c1cc(Oc2ccccc2)on1

1: C1-N2-C4-C5 36°; C5-C6-O7-C8 9°; C6-O7-C8-C9 -112°, 0.000
2: C1-N2-C4-C5 -172°; C5-C6-O7-C8 128°; C6-O7-C8-C9 159°, 0.019
3: C1-N2-C4-C5 -172°; C5-C6-O7-C8 178°; C6-O7-C8-C9 -83°, 0.063